# Tautomers (calculated, gas phase, 298.15 K, ±0.6 kcal/mol)

tautomer A	tautomer B	ΔH (A to B) (kcal/mol)	ΔG (A to B) (kcal/mol)
CC1CCC(C(=O)O)C(C)C1	CC1CCC(=C(O)O)C(C)C1	27.6	27.0
CC1CCC(C(F)(F)F)C(C(=O)O)C1	CC1CCC(C(F)(F)F)C(=C(O)O)C1	24.6	24.5
CC1CCC(O)C(C=O)C1	CC1CCC(O)C(=CO)C1	10.8	10.1
CCC1CC(C(=O)O)CCC1Cl	CCC1CC(=C(O)O)CCC1Cl	25.4	24.7
CCC1CC(C(N)=O)CCC1OC	CCC1CC(C(=N)O)CCC1OC	11.6	12.5
CCC1CC(C(N)=O)CCC1OC	CCC1CC(=C(N)O)CCC1OC	24.0	25.0
CCC1CC(N)CCC1NC(C)=O	C=C(O)NC1CCC(N)CC1CC	26.8	27.4
CCC1CC(N)CCC1NC(C)=O	CCC1CC(N)CCC1N=C(C)O	12.8	12.8